## Computed heats of reaction (gas phase, 298.15 K, ±4 kJ/mol)

reaction: reaction enthalpy (kJ/mol)
C(=NC1CCCO1)c1cccc2csnc12 + nitric acid, O[N+](=O)[O-] → O=[N+]([O-])c1cc(C=NC2CCCO2)c2nscc2c1 + water, O: -121.1
C(=NC1CCCO1)c1cccc2csnc12 + hydrogen, [H][H] → c1cc(CNC2CCCO2)c2nscc2c1: -82.9
C(=NC1CCCO1)c1cccc2csnc12 + nitric acid, O[N+](=O)[O-] → O=[N+]([O-])c1ccc(C=NC2CCCO2)c2nscc12 + water, O: -124.1
C(=NC1CCCO1)c1cccc2csnc12 + chlorine, ClCl → ClC1CCOC1N=Cc1cccc2csnc12 + hydrogen chloride, Cl: -119.8
C(=NC1CCCOC1)c1cc[nH]n1 + nitric acid, O[N+](=O)[O-] → O=[N+]([O-])c1c[nH]nc1C=NC1CCCOC1 + water, O: -93.8
C(=NC1CCCOC1)c1cc[nH]n1 + nitric acid, O[N+](=O)[O-] → O=[N+]([O-])c1cc(C=NC2CCCOC2)n[nH]1 + water, O: -107.8
C(=NC1CCCOC1)c1cc[nH]n1 + chlorine, ClCl → Clc1c[nH]nc1C=NC1CCCOC1 + hydrogen chloride, Cl: -99.4